**Effects of one substituent (calculated, gas phase, 298.15 K, ±2 kJ/mol)**

**Bond dissociation enthalpy**

substituent: molecule; product; bond dissociation enthalpy (kJ/mol)
methylthio: CSc1ccc(SC)nc1; CSc1[c]nc(SC)cc1 + [H]; 446.1
methoxycarbonyl: COC(=O)c1ccc(SC)cn1; COC(=O)c1ccc(SC)[c]n1 + [H]; 444.4
fluoro: CSc1ccc(F)nc1; CSc1[c]nc(F)cc1 + [H]; 450.0
ethyl: CCc1ccc(SC)cn1; CCc1ccc(SC)[c]n1 + [H]; 442.6
ethynyl: C#Cc1ccc(SC)cn1; C#Cc1ccc(SC)[c]n1 + [H]; 444.0
chloro: CSc1ccc(Cl)nc1; CSc1[c]nc(Cl)cc1 + [H]; 448.9
methylsulfonyl: CSc1ccc(S(C)(=O)=O)nc1; CSc1[c]nc(S(C)(=O)=O)cc1 + [H]; 450.0
acetyl: CSc1ccc(C(C)=O)nc1; CSc1[c]nc(C(C)=O)cc1 + [H]; 445.9

cyclobutyl: C1=CCC(C2CCC2)CC1; [CH]1C=CCC(C2CCC2)C1 + [H]; 351.0
propargyl: C#CCC1CC=CCC1; C#CCC1C[CH]C=CC1 + [H]; 351.7
4-(trifluoromethyl)phenyl: FC(F)(F)c1ccc(C2CC=CCC2)cc1; FC(F)(F)c1ccc(C2C[CH]C=CC2)cc1 + [H]; 351.1
fluoro: FC1CC=CCC1; FC1C[CH]C=CC1 + [H]; 351.9
2-thienyl: C1=CCC(c2cccs2)CC1; [CH]1C=CCC(c2cccs2)C1 + [H]; 350.7
carbamoyl: NC(=O)C1CC=CCC1; NC(=O)C1C[CH]C=CC1 + [H]; 350.8
ethynyl: C#CC1CC=CCC1; C#CC1C[CH]C=CC1 + [H]; 351.3
isopropenyl: C=C(C)C1CC=CCC1; C=C(C)C1C[CH]C=CC1 + [H]; 352.2

**Proton affinity**

substituent: molecule; product; proton affinity (kJ/mol)
acetamido: CC(=O)Nc1cccc(NCCl)c1; CC(=O)Nc1cccc([NH2+]CCl)c1; 887.9
cyclopropyl: ClCNc1cccc(C2CC2)c1; ClC[NH2+]c1cccc(C2CC2)c1; 880.0
vinyl: C=Cc1cccc(NCCl)c1; C=Cc1cccc([NH2+]CCl)c1; 873.4
cyano: N#Cc1cccc(NCCl)c1; N#Cc1cccc([NH2+]CCl)c1; 830.3
methylsulfonyl: CS(=O)(=O)c1cccc(NCCl)c1; CS(=O)(=O)c1cccc([NH2+]CCl)c1; 842.1
mercapto: Sc1cccc(NCCl)c1; Sc1cccc([NH2+]CCl)c1; 866.6
fluoro: Fc1cccc(NCCl)c1; Fc1cccc([NH2+]CCl)c1; 852.3
hydroxy: Oc1cccc(NCCl)c1; Oc1cccc([NH2+]CCl)c1; 873.2